## Proton affinities (computed, isolated molecules, 298.15 K, ±0.5 kcal/mol)

### C=COC(C=C)S(C)=O

ion formed            atom  proton affinity (kcal/mol)
C=COC(C=C)S(C)=[OH+]  O     213.5

### C=COC(C=C)SC

ion formed        atom  proton affinity (kcal/mol)
C=COC(C=C)[SH+]C  S     201.9